**Tautomers, calculated (isolated molecules, 298.15 K, machine-learned potential, ±1.5 kJ/mol)**

tautomer A	tautomer B	ΔH (A to B) (kJ/mol)	ΔG (A to B) (kJ/mol)
CN=CCCC(=O)O	CN=CCC=C(O)O	88	87
CN=CCCC(C)=O	C=C(O)CCC=NC	42	47
CN=CCCC(C)=O	CN=CCC=C(C)O	35	39
CN=CCNC(C)=O	C=C(O)NCC=NC	112	116
CN=CCNC(C)=O	CN=CCN=C(C)O	54	60
CN=CCOC(C)=O	C=C(O)OCC=NC	105	112
CN=CC[N+](=O)[O-]	CN=CC=[N+]([O-])O	16	22
CN=CC[N+](=O)[O-]	CNC=C[N+](=O)[O-]	-22	-20
CN=CC[N+](=O)[O-]	CNC=C=[N+]([O-])O	161	159
CC(=O)C(Br)CCl	CC(O)=C(Br)CCl	34	35
CC(=O)C(Br)CCl	C=C(O)C(Br)CCl	46	48